# Proton affinities (calculated, isolated molecules, 298.15 K, machine-learned potential, ±2 kJ/mol)

## CNC1(CC(N)=O)CCCC1N

| ion formed | atom | proton affinity (kJ/mol) |
| --- | --- | --- |
| C[NH2+]C1(CC(N)=O)CCCC1N | N | 1023.5 |
| CNC1(CC(N)=O)CCCC1[NH3+] | N | 1003.8 |

## O=Cc1ccc2c([N+](=O)[O-])c[nH]c2c1

| ion formed | atom | proton affinity (kJ/mol) |
| --- | --- | --- |
| O=[N+]([O-])c1c[nH]c2cc(C=[OH+])ccc12 | O | 846.5 |

## CS(=O)C1=CC1c1ccc(C#N)cc1

| ion formed | atom | proton affinity (kJ/mol) |
| --- | --- | --- |
| CS(=[OH+])C1=CC1c1ccc(C#N)cc1 | O | 861.6 |
| CS(=O)C1=CC1c1ccc(C#[NH+])cc1 | N | 835.2 |

## CS(=O)(=O)c1cc(CCCc2ccccc2)ns1

| ion formed | atom | proton affinity (kJ/mol) |
| --- | --- | --- |
| CS(=O)(=O)c1cc(CCCc2ccccc2)[nH+]s1 | N | 905.7 |
| CS(=O)(=[OH+])c1cc(CCCc2ccccc2)ns1 | O | 848.7 |